## Computed conformers (isolated molecules, atoms numbered as in the SMILES, hydrogens last, ±0.4 kJ/mol)

### C[Si](C)(C[N+](=O)[O-])c1cncc(NC(=O)Nc2cn[nH]n2)c1

| conformer | shape | relative energy (kJ/mol) |
| --- | --- | --- |
| 1 | C1-Si2-C4-N5 62°; Si2-C4-N5-O6 -88°; C1-Si2-C8-C9 0°; C11-C12-N13-C14 174°; C12-N13-C14-O15 1°; hydrogen bond N13-H···N21 1.93 Å | 0.00 |
| 2 | C1-Si2-C4-N5 -176°; Si2-C4-N5-O6 -91°; C1-Si2-C8-C9 -17°; C11-C12-N13-C14 165°; C12-N13-C14-O15 1°; hydrogen bond N13-H···N21 1.93 Å | 4.10 |
| 3 | C1-Si2-C4-N5 63°; Si2-C4-N5-O6 91°; C1-Si2-C8-C9 -171°; C11-C12-N13-C14 -1°; C12-N13-C14-O15 0°; hydrogen bond N13-H···N21 1.93 Å | 6.74 |
| 4 | C1-Si2-C4-N5 65°; Si2-C4-N5-O6 93°; C1-Si2-C8-C9 -177°; C11-C12-N13-C14 -4°; C12-N13-C14-O15 -1°; hydrogen bond N13-H···N21 1.92 Å | 6.86 |
| 5 | C1-Si2-C4-N5 58°; Si2-C4-N5-O6 86°; C1-Si2-C8-C9 52°; C11-C12-N13-C14 -165°; C12-N13-C14-O15 -3° | 11.23 |

### C[Si](C)(C[N+](=O)[O-])c1nnns1

| conformer | shape | relative energy (kJ/mol) |
| --- | --- | --- |
| 1 | C1-Si2-C4-N5 163°; Si2-C4-N5-O6 -106°; C1-Si2-C8-N9 -27° | 0.00 |
| 2 | C1-Si2-C4-N5 166°; Si2-C4-N5-O6 -105°; C1-Si2-C8-N9 47° | 2.37 |
| 3 | C1-Si2-C4-N5 -64°; Si2-C4-N5-O6 -89°; C1-Si2-C8-N9 -118° | 2.62 |

### C[Si](C)(c1ccc(/C=N/O)cc1)[C@H](N)CBr

| conformer | shape | relative energy (kJ/mol) |
| --- | --- | --- |
| 1 | C1-Si2-C4-C5 151°; C6-C7-C8-N9 -179°; C8-N9-O10-H26 -180°; C1-Si2-C13-N14 66°; Si2-C13-N14-H30 63° | 0.00 |
| 2 | C1-Si2-C4-C5 10°; C6-C7-C8-N9 1°; C8-N9-O10-H26 180°; C1-Si2-C13-N14 -167°; Si2-C13-N14-H30 64° | 0.21 |
| 3 | C1-Si2-C4-C5 -52°; C6-C7-C8-N9 179°; C8-N9-O10-H26 180°; C1-Si2-C13-N14 -65°; Si2-C13-N14-H30 175° | 0.95 |
| 4 | C1-Si2-C4-C5 151°; C6-C7-C8-N9 0°; C8-N9-O10-H26 180°; C1-Si2-C13-N14 -74°; Si2-C13-N14-H30 170° | 2.95 |
| 5 | C1-Si2-C4-C5 -21°; C6-C7-C8-N9 179°; C8-N9-O10-H26 180°; C1-Si2-C13-N14 161°; Si2-C13-N14-H30 174° | 4.21 |

### C[Si](C)(c1cccc(C(F)(F)F)c1Cl)C(O)O

| conformer | shape | relative energy (kJ/mol) |
| --- | --- | --- |
| 1 | C1-Si2-C4-C5 -119°; C7-C8-C9-F10 -119°; C1-Si2-C15-O16 -56°; Si2-C15-O16-H28 177°; Si2-C15-O17-H29 53° | 0.00 |
| 2 | C1-Si2-C4-C5 -117°; C7-C8-C9-F10 -119°; C1-Si2-C15-O16 -171°; Si2-C15-O16-H28 175°; Si2-C15-O17-H29 59° | 0.81 |
| 3 | C1-Si2-C4-C5 -1°; C7-C8-C9-F10 -119°; C1-Si2-C15-O16 -157°; Si2-C15-O16-H28 -54°; Si2-C15-O17-H29 -172° | 1.21 |
| 4 | C1-Si2-C4-C5 115°; C7-C8-C9-F10 120°; C1-Si2-C15-O16 61°; Si2-C15-O16-H28 -58°; Si2-C15-O17-H29 177° | 1.59 |
| 5 | C1-Si2-C4-C5 8°; C7-C8-C9-F10 -119°; C1-Si2-C15-O16 -148°; Si2-C15-O16-H28 -47°; Si2-C15-O17-H29 -172° | 4.82 |

### C[Si](C)(c1cccc(N)c1)[C@H](N)C(=O)O

| conformer | shape | relative energy (kJ/mol) |
| --- | --- | --- |
| 1 | C1-Si2-C4-C5 -130°; C7-C8-N9-H25 157°; C1-Si2-C11-N12 -165°; Si2-C11-N12-H29 30°; Si2-C11-C13-O14 -70°; hydrogen bond O15-H···N12 1.91 Å | 0.00 |
| 2 | C1-Si2-C4-C5 131°; C7-C8-N9-H25 157°; C1-Si2-C11-N12 177°; Si2-C11-N12-H29 106°; Si2-C11-C13-O14 -55°; hydrogen bond O15-H···N12 1.86 Å | 1.01 |
| 3 | C1-Si2-C4-C5 -54°; C7-C8-N9-H25 155°; C1-Si2-C11-N12 173°; Si2-C11-N12-H29 -14°; Si2-C11-C13-O14 -56°; hydrogen bond O15-H···N12 1.87 Å | 4.54 |
| 4 | C1-Si2-C4-C5 180°; C7-C8-N9-H25 -28°; C1-Si2-C11-N12 -67°; Si2-C11-N12-H29 -12°; Si2-C11-C13-O14 -57°; hydrogen bond O15-H···N12 1.88 Å | 5.27 |
| 5 | C1-Si2-C4-C5 -172°; C7-C8-N9-H25 -156°; C1-Si2-C11-N12 -160°; Si2-C11-N12-H29 -158°; Si2-C11-C13-O14 124° | 13.63 |

### C[Si](C)(c1cnncn1)[C@H]([N+](=O)[O-])S(N)(=O)=O

| conformer | shape | relative energy (kJ/mol) |
| --- | --- | --- |
| 1 | C1-Si2-C4-C5 -132°; C1-Si2-C10-N11 33°; Si2-C10-N11-O12 -93°; Si2-C10-S14-N15 54°; C10-S14-N15-H27 67°; hydrogen bond N15-H···N9 2.07 Å | 0.00 |
| 2 | C1-Si2-C4-C5 -51°; C1-Si2-C10-N11 -35°; Si2-C10-N11-O12 108°; Si2-C10-S14-N15 76°; C10-S14-N15-H27 74°; hydrogen bond N15-H···N9 1.92 Å | 6.08 |
| 3 | C1-Si2-C4-C5 -155°; C1-Si2-C10-N11 -73°; Si2-C10-N11-O12 86°; Si2-C10-S14-N15 163°; C10-S14-N15-H27 -99° | 7.43 |
| 4 | C1-Si2-C4-C5 119°; C1-Si2-C10-N11 -45°; Si2-C10-N11-O12 -34°; Si2-C10-S14-N15 -165°; C10-S14-N15-H27 -114° | 8.05 |
| 5 | C1-Si2-C4-C5 14°; C1-Si2-C10-N11 75°; Si2-C10-N11-O12 160°; Si2-C10-S14-N15 -160°; C10-S14-N15-H27 -101° | 9.05 |